# Isomers of C7H10O2 (calculated, isolated molecules, 298.15 K, ±0.018 eV)

isomer: ΔH relative to the lowest isomer listed (eV)
C[C@H](O)Cc1ccco1: 0.000
C=C/C=C(\C)C(=O)OC: 0.139
C=CC(=O)C(=O)C(C)C: 0.250
CCCC=C=CC(=O)O: 0.402
CCc1cocc1OC: 0.698
CC#CCC(=O)CCO: 1.179